Calculated electron affinities of radicals (isolated molecules, 298.15 K, from a machine-learned potential, ±2 kJ/mol):

radical: anion, electron affinity (kJ/mol)
NC(=O)[C]1CCCC(S)O1: NC(=O)[C-]1CCCC(S)O1, 133
CS(=O)(=O)c1cccc(C(=O)N[CH]C(N)=O)c1: CS(=O)(=O)c1cccc(C(=O)N[CH-]C(N)=O)c1, 192
[CH2]S(=O)CC(C=O)N=O: [CH2-]S(=O)CC(C=O)N=O, 218
NC(=O)C1CCCC([S])O1: NC(=O)C1CCCC([S-])O1, 252
[CH2]S(=O)(=O)c1cccc(C(=O)NCC(N)=O)c1: [CH2-]S(=O)(=O)c1cccc(C(=O)NCC(N)=O)c1, 265
CS(=O)C[C](C=O)N=O: CS(=O)C[C-](C=O)N=O, 279
[NH]C(=O)C1CCCC(S)O1: [NH-]C(=O)C1CCCC(S)O1, 291
CS(=O)(=O)c1cccc(C(=O)NCC([NH])=O)c1: CS(=O)(=O)c1cccc(C(=O)NCC([NH-])=O)c1, 358
CS(=O)(=O)c1cccc(C(=O)[N]CC(N)=O)c1: CS(=O)(=O)c1cccc(C(=O)[N-]CC(N)=O)c1, 370